# Geometry, calculated (gas phase, Å, at the energy minimum)

## CO[C@H]1C[C@@H](Cl)CCC1=O, C7H11ClO2

Rotational constants (GHz): 2.082, 0.683, 0.547

21
CO[C@H]1C[C@@H](Cl)CCC1=O
C 0.00 -1.18 2.84
H -2.25 -0.44 -0.17
C 1.03 0.40 0.44
H -0.04 -1.44 0.33
H 0.15 2.05 -1.62
H -0.71 -0.83 -2.08
C -0.88 0.18 -1.72
O -0.75 -0.37 1.95
H 1.75 -0.54 -1.33
C 0.38 1.02 -1.89
Cl -2.19 0.83 -2.76
H -1.58 1.18 0.05
C -1.35 0.16 -0.28
H 1.03 -0.82 2.93
H -0.49 -1.11 3.80
C 1.49 0.47 -1.00
H 0.69 1.02 -2.94
C -0.26 -0.40 0.64
H 2.38 1.08 -1.05
H -0.00 -2.22 2.51
O 1.60 0.96 1.35

## CO[C@H]1C[C@H](F)CCC1=O, C7H11FO2

Rotational constants (GHz): 2.133, 1.046, 0.814

21
CO[C@H]1C[C@H](F)CCC1=O
H -2.89 -1.26 0.42
H 1.37 -1.46 0.99
C 0.25 0.97 -0.99
C -0.39 -0.26 1.07
C 1.71 0.77 -0.64
H 1.15 -0.57 2.50
H -2.54 -1.73 -1.27
H 2.99 0.40 1.03
H -0.08 1.93 -0.59
C 1.06 -0.51 1.42
H 1.70 1.56 1.33
O -1.26 -0.14 1.89
H -3.83 -0.56 -0.92
O -1.96 0.19 -0.75
C 1.94 0.61 0.84
H -0.35 -1.09 -0.89
C -2.85 -0.91 -0.61
H 2.31 1.59 -1.04
H 0.13 1.01 -2.08
F 2.16 -0.40 -1.28
C -0.64 -0.13 -0.43

## CO[C@H]1C[C@H](N(C)C)CCC1=O, C9H17NO2

Rotational constants (GHz): 1.492, 0.680, 0.540

29
CO[C@H]1C[C@H](N(C)C)CCC1=O
H -1.46 -0.95 1.74
C -0.58 -1.56 1.89
H 1.21 -0.82 -2.22
H -2.28 2.87 0.71
H 2.38 1.29 -1.54
C 0.31 1.57 -1.22
C 1.44 -0.65 -1.17
H -0.83 -2.61 1.65
O -2.12 1.58 -0.90
H 0.18 -2.29 -0.58
H 2.63 -1.29 1.06
H -1.87 -0.89 -0.27
H 1.74 -2.82 1.21
C 1.75 -1.76 1.50
C -0.99 -0.50 -0.76
H 1.85 -1.71 2.58
C 1.60 0.85 -0.92
H 2.38 -1.17 -0.97
C 0.29 -1.22 -0.34
O 0.23 2.48 -2.01
N 0.54 -1.07 1.10
C -2.31 2.88 -0.38
H -0.31 -1.51 2.94
H -1.55 3.57 -0.76
H -3.29 3.21 -0.71
C -0.91 1.00 -0.49
H -1.14 -0.65 -1.84
H 1.85 1.01 0.13
H -0.74 1.16 0.58

## CO[C@H]1C[C@H](OC(C)=O)CCC1=O, C9H14O4

Rotational constants (GHz): 1.638, 0.428, 0.400

27
CO[C@H]1C[C@H](OC(C)=O)CCC1=O
C -0.33 1.56 -1.05
H -0.41 2.65 -1.20
C -1.80 1.32 -2.87
O -0.35 -2.66 1.73
C 0.03 -0.28 0.60
H -0.83 -0.85 0.24
C 1.29 -0.72 -0.12
C 0.91 1.07 -1.79
H -1.01 1.07 -3.58
H -0.62 -1.15 4.42
C 0.08 -1.83 3.94
H 0.37 -0.96 -2.05
H -0.10 -2.84 4.27
C -0.07 -1.75 2.45
H 2.14 -0.20 0.32
H -2.71 0.80 -3.15
O 1.60 1.82 -2.44
C -0.22 1.21 0.42
H 2.11 -0.65 -2.14
O -1.48 0.91 -1.55
C 1.20 -0.40 -1.61
H 1.44 -1.79 0.03
O 0.16 -0.49 2.02
H -1.13 1.51 0.94
H 0.61 1.76 0.86
H 1.09 -1.52 4.22
H -1.98 2.40 -2.91

## CO[C@H]1C[C@@H](OC(C)=O)CCC1=O, C9H14O4

Rotational constants (GHz): 1.810, 0.395, 0.351

27
CO[C@H]1C[C@@H](OC(C)=O)CCC1=O
H -0.56 1.11 -1.71
C -3.12 -0.40 0.04
O 2.88 0.82 -1.37
C 0.25 0.50 0.85
C 1.94 0.18 -0.95
C 3.83 0.08 1.44
C 1.66 0.00 0.54
H -4.35 0.54 1.50
O -3.05 -1.49 -0.47
H 1.17 -0.26 -2.89
C 0.91 -0.47 -1.85
H 0.95 -1.55 -1.70
C -4.39 0.28 0.45
H 4.32 0.07 0.47
H -5.23 -0.37 0.25
C -0.49 0.04 -1.50
H 3.74 -0.94 1.82
H 0.22 1.58 0.67
H -0.80 -1.26 0.18
C -0.77 -0.19 -0.03
H -4.50 1.21 -0.12
H 0.04 0.33 1.90
H 1.70 -1.08 0.75
O -2.05 0.36 0.33
H 4.41 0.67 2.14
O 2.55 0.69 1.37
H -1.24 -0.47 -2.11

## CO[C@H]1CCC(=O)[C@H](C(C)=O)C1, C9H14O3

Rotational constants (GHz): 1.591, 0.633, 0.544

26
CO[C@H]1CCC(=O)[C@H](C(C)=O)C1
H 1.18 -0.63 -0.47
H -2.23 0.79 1.04
C 2.70 -2.06 1.25
C -1.57 -0.95 -0.06
H 3.18 -2.03 0.27
H -2.74 0.77 -0.63
O -0.39 -2.17 1.63
H -1.31 -1.20 -1.09
C 1.98 -0.77 1.51
O 2.28 -0.02 2.42
H -2.00 1.12 -2.69
C -0.37 -1.29 0.80
O -0.21 1.15 -1.62
H 1.99 -2.88 1.25
C -0.68 1.39 -0.30
C -1.90 0.54 0.03
C 0.46 1.06 0.64
C 0.85 -0.41 0.55
H -0.94 2.45 -0.21
C -1.05 1.67 -2.63
H -1.26 2.72 -2.46
H -2.40 -1.58 0.26
H -0.52 1.55 -3.57
H 0.18 1.30 1.66
H 1.33 1.68 0.40
H 3.45 -2.22 2.02